## Conformers (calculated, isolated molecules, atoms numbered as in the SMILES, hydrogens last, from a machine-learned potential, ±0.1 kcal/mol)

### CC(C)(C)[C@@]12CCCCC[C@@H]1[C@H](CCO)CCC2

conformer,shape,energy above the lowest (kcal/mol)
1,C1-C2-C5-C6 -45°; C11-C12-C13-C14 48°; C12-C13-C14-O15 59°; C13-C14-O15-H44 -68°; C2 on C5 axial; C6 on C5 equatorial; C10 on C11 axial; C13 on C12 equatorial,0.00
2,C1-C2-C5-C6 -44°; C11-C12-C13-C14 152°; C12-C13-C14-O15 -68°; C13-C14-O15-H44 67°; C2 on C5 axial; C6 on C5 equatorial; C10 on C11 axial; C13 on C12 equatorial,0.13
3,C1-C2-C5-C6 65°; C11-C12-C13-C14 164°; C12-C13-C14-O15 -178°; C13-C14-O15-H44 -178°,0.16
4,C1-C2-C5-C6 75°; C11-C12-C13-C14 149°; C12-C13-C14-O15 179°; C13-C14-O15-H44 -60°; C2 on C5 axial; C6 on C5 equatorial; C10 on C11 axial; C13 on C12 equatorial,0.40
5,C1-C2-C5-C6 74°; C11-C12-C13-C14 60°; C12-C13-C14-O15 -81°; C13-C14-O15-H44 -177°; C2 on C5 axial; C6 on C5 equatorial; C10 on C11 axial; C13 on C12 equatorial,0.88

### CC(C)(C)[C@@]12CCCCC[C@H]1[C@@H](CCO)CCC2

conformer,shape,energy above the lowest (kcal/mol)
1,C1-C2-C5-C6 44°; C11-C12-C13-C14 -178°; C12-C13-C14-O15 61°; C13-C14-O15-H44 -66°,0.00
2,C1-C2-C5-C6 -172°; C11-C12-C13-C14 -160°; C12-C13-C14-O15 63°; C13-C14-O15-H44 -180°,0.58
3,C1-C2-C5-C6 -51°; C11-C12-C13-C14 -158°; C12-C13-C14-O15 -177°; C13-C14-O15-H44 -58°,0.83
4,C1-C2-C5-C6 69°; C11-C12-C13-C14 -158°; C12-C13-C14-O15 -178°; C13-C14-O15-H44 179°,0.94
5,C1-C2-C5-C6 -157°; C11-C12-C13-C14 -144°; C12-C13-C14-O15 -177°; C13-C14-O15-H44 60°; C2 on C5 axial; C6 on C5 equatorial; C10 on C11 equatorial; C13 on C12 axial,1.31

### CC(C)(C)[C@@]12CCCCC[C@H]1[C@H](CCO)CCC2

conformer,shape,energy above the lowest (kcal/mol)
1,C1-C2-C5-C6 -154°; C11-C12-C13-C14 178°; C12-C13-C14-O15 -57°; C13-C14-O15-H44 -179°; C2 on C5 axial; C6 on C5 equatorial; C10 on C11 equatorial; C13 on C12 equatorial,0.00
2,C1-C2-C5-C6 158°; C11-C12-C13-C14 -173°; C12-C13-C14-O15 -54°; C13-C14-O15-H44 -61°; C2 on C5 axial; C6 on C5 equatorial; C10 on C11 equatorial; C13 on C12 equatorial,0.08
3,C1-C2-C5-C6 -80°; C11-C12-C13-C14 -174°; C12-C13-C14-O15 -168°; C13-C14-O15-H44 -62°; C2 on C5 axial; C6 on C5 equatorial; C10 on C11 equatorial; C13 on C12 equatorial,0.46
4,C1-C2-C5-C6 157°; C11-C12-C13-C14 104°; C12-C13-C14-O15 179°; C13-C14-O15-H44 59°; C2 on C5 axial; C6 on C5 equatorial; C10 on C11 equatorial; C13 on C12 equatorial,0.93
5,C1-C2-C5-C6 157°; C11-C12-C13-C14 104°; C12-C13-C14-O15 -178°; C13-C14-O15-H44 -179°; C2 on C5 axial; C6 on C5 equatorial; C10 on C11 equatorial; C13 on C12 equatorial,0.95

### CC(C)(C)[C@@]12CCCCC[C@H]1[C@@]1(NN)CCO[C@]1(C)O2

conformer,shape,energy above the lowest (kcal/mol)
1,C1-C2-C5-C6 -22°; C11-C12-N13-N14 57°; C12-N13-N14-H42 -99°,0.00
2,C1-C2-C5-C6 -146°; C11-C12-N13-N14 81°; C12-N13-N14-H42 -88°,0.45
3,C1-C2-C5-C6 -146°; C11-C12-N13-N14 89°; C12-N13-N14-H42 179°,3.05
4,C1-C2-C5-C6 -169°; C11-C12-N13-N14 63°; C12-N13-N14-H42 144°,3.66

### CC(C)(C)[C@@]12CCCCO[C@@H]1[C@@H]1[C@@H](CCN[C@H]1OC(F)(F)F)C2

conformer,shape,energy above the lowest (kcal/mol)
1,C1-C2-C5-C6 -176°; N16-C17-O18-C19 -122°; C17-O18-C19-F20 -180°,0.00
2,C1-C2-C5-C6 -178°; N16-C17-O18-C19 -96°; C17-O18-C19-F20 52°; C11 on C12 equatorial; C23 on C13 axial; O18 on C17 equatorial,1.34
3,C1-C2-C5-C6 157°; N16-C17-O18-C19 -98°; C17-O18-C19-F20 -66°; C11 on C12 equatorial; C23 on C13 axial; O18 on C17 equatorial,4.62
4,C1-C2-C5-C6 -69°; N16-C17-O18-C19 -94°; C17-O18-C19-F20 59°,5.03
5,C1-C2-C5-C6 175°; N16-C17-O18-C19 -94°; C17-O18-C19-F20 168°; C11 on C12 equatorial; C23 on C13 axial; O18 on C17 equatorial,5.45

### CC(C)(C)[C@@]12CCN[C@@H]1CN[C@@H](OC(F)(F)F)C2

conformer,shape,energy above the lowest (kcal/mol)
1,C1-C2-C5-C6 -170°; N11-C12-O13-C14 -92°; C12-O13-C14-F15 172°,0.00
2,C1-C2-C5-C6 70°; N11-C12-O13-C14 33°; C12-O13-C14-F15 161°,1.91
3,C1-C2-C5-C6 49°; N11-C12-O13-C14 -91°; C12-O13-C14-F15 176°,2.26